# Computed effects of one substituent (isolated molecules, 298.15 K, machine-learned potential, ±3 kJ/mol)

## Deprotonation enthalpy

{"substituent": "ethyl", "molecule": "C=CCOC(=O)C(O)CC", "product": "C=CCOC(=O)[C-](O)CC", "deprotonation_enthalpy_kj_per_mol": 1542}
{"substituent": "methoxy", "molecule": "C=CCOC(=O)C(O)OC", "product": "C=CCOC(=O)[C-](O)OC", "deprotonation_enthalpy_kj_per_mol": 1565}
{"substituent": "formyl", "molecule": "C=CCOC(=O)C(O)C=O", "product": "C=CCOC(=O)[C-](O)C=O", "deprotonation_enthalpy_kj_per_mol": 1404}
{"substituent": "bromo", "molecule": "C=CCOC(=O)C(O)Br", "product": "C=CCOC(=O)[C-](O)Br", "deprotonation_enthalpy_kj_per_mol": 1528}
{"substituent": "vinyl", "molecule": "C=CCOC(=O)C(O)C=C", "product": "C=CCOC(=O)[C-](O)C=C", "deprotonation_enthalpy_kj_per_mol": 1475}
{"substituent": "phenyl", "molecule": "C=CCOC(=O)C(O)c1ccccc1", "product": "C=CCOC(=O)[C-](O)c1ccccc1", "deprotonation_enthalpy_kj_per_mol": 1472}
{"substituent": "isopropyl", "molecule": "C=CCOC(=O)C(O)C(C)C", "product": "C=CCOC(=O)[C-](O)C(C)C", "deprotonation_enthalpy_kj_per_mol": 1543}
{"substituent": "carbamoyl", "molecule": "C=CCOC(=O)C(O)C(N)=O", "product": "C=CCOC(=O)[C-](O)C(N)=O", "deprotonation_enthalpy_kj_per_mol": 1441}
{"substituent": "nitro", "molecule": "C=CCOC(=O)C(O)[N+](=O)[O-]", "product": "C=CCOC(=O)[C-](O)[N+](=O)[O-]", "deprotonation_enthalpy_kj_per_mol": 1408}
{"substituent": "fluoro", "molecule": "C=CCOC(=O)C(O)F", "product": "C=CCOC(=O)[C-](O)F", "deprotonation_enthalpy_kj_per_mol": 1567}
{"substituent": "aminomethyl", "molecule": "C=CCOC(=O)C(O)CN", "product": "C=CCOC(=O)[C-](O)CN", "deprotonation_enthalpy_kj_per_mol": 1533}
{"substituent": "cyano", "molecule": "C=CCOC(=O)C(O)C#N", "product": "C=CCOC(=O)[C-](O)C#N", "deprotonation_enthalpy_kj_per_mol": 1433}
{"substituent": "cyclopropyl", "molecule": "C=CCOC(=O)C(O)C1CC1", "product": "C=CCOC(=O)[C-](O)C1CC1", "deprotonation_enthalpy_kj_per_mol": 1538}
{"substituent": "hydroxy", "molecule": "C=CCOC(=O)C(O)O", "product": "C=CCOC(=O)[C-](O)O", "deprotonation_enthalpy_kj_per_mol": 1564}
{"substituent": "dimethylamino", "molecule": "C=CCOC(=O)C(O)N(C)C", "product": "C=CCOC(=O)[C-](O)N(C)C", "deprotonation_enthalpy_kj_per_mol": 1554}
{"substituent": "methyl", "molecule": "C=CCOC(=O)C(C)O", "product": "C=CCOC(=O)[C-](C)O", "deprotonation_enthalpy_kj_per_mol": 1544}
{"substituent": "methylthio", "molecule": "C=CCOC(=O)C(O)SC", "product": "C=CCOC(=O)[C-](O)SC", "deprotonation_enthalpy_kj_per_mol": 1509}
{"substituent": "acetoxy", "molecule": "C=CCOC(=O)C(O)OC(C)=O", "product": "C=CCOC(=O)[C-](O)OC(C)=O", "deprotonation_enthalpy_kj_per_mol": 1551}
{"substituent": "acetyl", "molecule": "C=CCOC(=O)C(O)C(C)=O", "product": "C=CCOC(=O)[C-](O)C(C)=O", "deprotonation_enthalpy_kj_per_mol": 1418}
{"substituent": "H", "molecule": "C=CCOC(=O)CO", "product": "C=CCOC(=O)[CH-]O", "deprotonation_enthalpy_kj_per_mol": 1543}
{"substituent": "methoxycarbonyl", "molecule": "C=CCOC(=O)C(O)C(=O)OC", "product": "C=CCOC(=O)[C-](O)C(=O)OC", "deprotonation_enthalpy_kj_per_mol": 1453}
{"substituent": "acetamido", "molecule": "C=CCOC(=O)C(O)NC(C)=O", "product": "C=CCOC(=O)[C-](O)NC(C)=O", "deprotonation_enthalpy_kj_per_mol": 1503}
{"substituent": "chloro", "molecule": "C=CCOC(=O)C(O)Cl", "product": "C=CCOC(=O)[C-](O)Cl", "deprotonation_enthalpy_kj_per_mol": 1529}
{"substituent": "tert-butyl", "molecule": "C=CCOC(=O)C(O)C(C)(C)C", "product": "C=CCOC(=O)[C-](O)C(C)(C)C", "deprotonation_enthalpy_kj_per_mol": 1545}
{"substituent": "ethynyl", "molecule": "C#CC(O)C(=O)OCC=C", "product": "C#C[C-](O)C(=O)OCC=C", "deprotonation_enthalpy_kj_per_mol": 1466}
{"substituent": "methylsulfonyl", "molecule": "C=CCOC(=O)C(O)S(C)(=O)=O", "product": "C=CCOC(=O)[C-](O)S(C)(=O)=O", "deprotonation_enthalpy_kj_per_mol": 1452}
{"substituent": "carboxy", "molecule": "C=CCOC(=O)C(O)C(=O)O", "product": "C=CCOC(=O)[C-](O)C(=O)O", "deprotonation_enthalpy_kj_per_mol": 1402}
{"substituent": "amino", "molecule": "C=CCOC(=O)C(N)O", "product": "C=CCOC(=O)[C-](N)O", "deprotonation_enthalpy_kj_per_mol": 1556}
{"substituent": "trifluoromethyl", "molecule": "C=CCOC(=O)C(O)C(F)(F)F", "product": "C=CCOC(=O)[C-](O)C(F)(F)F", "deprotonation_enthalpy_kj_per_mol": 1480}
{"substituent": "mercapto", "molecule": "C=CCOC(=O)C(O)S", "product": "C=CCOC(=O)[C-](O)S", "deprotonation_enthalpy_kj_per_mol": 1503}
{"substituent": "hydroxymethyl", "molecule": "C=CCOC(=O)C(O)CO", "product": "C=CCOC(=O)[C-](O)CO", "deprotonation_enthalpy_kj_per_mol": 1520}
{"substituent": "benzyl", "molecule": "C=CCOC(=O)C(O)Cc1ccccc1", "product": "C=CCOC(=O)[C-](O)Cc1ccccc1", "deprotonation_enthalpy_kj_per_mol": 1531}

## Hydration of the carbonyl group with O

{"substituent": "cyanomethyl", "molecule": "N#CCC(CC=O)CCCO", "product": "N#CCC(CCCO)CC(O)O", "reaction_enthalpy_kj_per_mol": -19}
{"substituent": "methoxy", "molecule": "COC(CC=O)CCCO", "product": "COC(CCCO)CC(O)O", "reaction_enthalpy_kj_per_mol": -32}
{"substituent": "trimethylsilyl", "molecule": "C[Si](C)(C)C(CC=O)CCCO", "product": "C[Si](C)(C)C(CCCO)CC(O)O", "reaction_enthalpy_kj_per_mol": -25}
{"substituent": "H", "molecule": "O=CCCCCCO", "product": "OCCCCCC(O)O", "reaction_enthalpy_kj_per_mol": -28}
{"substituent": "fluoromethyl", "molecule": "O=CCC(CF)CCCO", "product": "OCCCC(CF)CC(O)O", "reaction_enthalpy_kj_per_mol": -19}
{"substituent": "methoxymethyl", "molecule": "COCC(CC=O)CCCO", "product": "COCC(CCCO)CC(O)O", "reaction_enthalpy_kj_per_mol": -29}

## Loss of water

{"substituent": "4-cyanophenyl", "molecule": "N#Cc1ccc(CC(O)Cl)cc1", "product": "N#Cc1ccc(C=CCl)cc1 + O", "reaction_enthalpy_kj_per_mol": 53}
{"substituent": "H", "molecule": "CC(O)Cl", "product": "C=CCl + O", "reaction_enthalpy_kj_per_mol": 68}
{"substituent": "ethynyl", "molecule": "C#CCC(O)Cl", "product": "C#CC=CCl + O", "reaction_enthalpy_kj_per_mol": 52}
{"substituent": "mercapto", "molecule": "OC(Cl)CS", "product": "SC=CCl + O", "reaction_enthalpy_kj_per_mol": 59}
{"substituent": "isopropenyl", "molecule": "C=C(C)CC(O)Cl", "product": "C=C(C)C=CCl + O", "reaction_enthalpy_kj_per_mol": 44}
{"substituent": "carboxy", "molecule": "O=C(O)CC(O)Cl", "product": "O=C(O)C=CCl + O", "reaction_enthalpy_kj_per_mol": 64}
{"substituent": "amino", "molecule": "NCC(O)Cl", "product": "NC=CCl + O", "reaction_enthalpy_kj_per_mol": 44}